**Calculated reaction enthalpies from bond strengths (isolated molecules, 298.15 K, bond dissociation enthalpies in kcal/mol, machine-learned potential, ±0.5 kcal/mol)**

O=CCC(=O)C=CCCl + bromine, BrBr → O=CCC(=O)Br + ClCC=CBr: ΔH -5.5 kcal/mol
  broken: C-C in O=CCC(=O)C=CCCl 97.1, Br-Br in bromine, BrBr 46.0
  formed: C-Br in O=CCC(=O)Br 68.2, C-Br in ClCC=CBr 80.4